# Bond dissociation enthalpy by substituent, calculated (isolated molecules, 298.15 K, ±0.5 kcal/mol)

substituent: molecule; product; bond dissociation enthalpy (kcal/mol)
ethynyl: C#CCC(O)CC; C#C[CH]C(O)CC + [H]; 90.9
azido: CCC(O)CN=[N+]=[N-]; CCC(O)[CH]N=[N+]=[N-] + [H]; 92.5
acetamido: CCC(O)CNC(C)=O; CCC(O)[CH]NC(C)=O + [H]; 94.3
methoxy: CCC(O)COC; CCC(O)[CH]OC + [H]; 96.4
chloro: CCC(O)CCl; CCC(O)[CH]Cl + [H]; 99.4

4-chlorophenyl: C[Si](C)(C)CC(=O)Cc1ccc(Cl)cc1; C[Si](C)(C)CC(=O)[CH]c1ccc(Cl)cc1 + [H]; 83.6
carbamoyl: C[Si](C)(C)CC(=O)CC(N)=O; C[Si](C)(C)CC(=O)[CH]C(N)=O + [H]; 91.9
ethyl: CCCC(=O)C[Si](C)(C)C; CC[CH]C(=O)C[Si](C)(C)C + [H]; 92.3
carboxymethyl: C[Si](C)(C)CC(=O)CCC(=O)O; C[Si](C)(C)CC(=O)[CH]CC(=O)O + [H]; 94.8
H: CC(=O)C[Si](C)(C)C; [CH2]C(=O)C[Si](C)(C)C + [H]; 96.5

dimethylamino: CN(C)CC(=O)CC(=O)O; CN(C)[CH]C(=O)CC(=O)O + [H]; 75.7
mercapto: O=C(O)CC(=O)CS; O=C(O)CC(=O)[CH]S + [H]; 82.1
cyano: N#CCC(=O)CC(=O)O; N#C[CH]C(=O)CC(=O)O + [H]; 90.3
fluoro: O=C(O)CC(=O)CF; O=C(O)CC(=O)[CH]F + [H]; 91.4
nitro: O=C(O)CC(=O)C[N+](=O)[O-]; O=C(O)CC(=O)[CH][N+](=O)[O-] + [H]; 94.7